## Geometry and vibrations of CN[C@H]1CCC[C@@H]2CCCC[C@@H]21, C11H21N (computed, gas phase, Å, at the energy minimum)

Harmonic vibrations (cm^-1): 68, 108, 141, 169, 205, 239, 271, 296, 322, 344, 365, 393, 441, 468, 515, 545, 604, 681, 759, 794, 814, 839, 860, 868, 888, 902, 923, 979, 991, 1004, 1014, 1036, 1062, 1073, 1094, 1106, 1113, 1133, 1137, 1149, 1175, 1182, 1200, 1237, 1248, 1275, 1288, 1296, 1319, 1330, 1346, 1355, 1365, 1371, 1380, 1383, 1387, 1397, 1402, 1412, 1418, 1459, 1485, 1487, 1489, 1491, 1495, 1500, 1505, 1510, 1514, 1528, 2908, 2960, 2968, 3010, 3014, 3021, 3028, 3030, 3036, 3039, 3041, 3060, 3065, 3068, 3073, 3076, 3080, 3083, 3090, 3123, 3517
Zero-point energy: 8.446 eV
Entropy at 298.15 K (vibrations below 60 cm^-1 counted as 60): 430.3 J/(mol K)
Rotational constants (GHz): 1.636, 0.653, 0.587

33
CN[C@H]1CCC[C@@H]2CCCC[C@@H]21
H -2.594 -2.428 1.329
C -0.290 0.087 0.700
N 0.870 2.207 0.383
C -1.643 -0.620 0.625
C 0.820 3.604 -0.016
H -0.148 4.080 0.195
H 0.938 2.159 1.391
C 0.855 -0.815 0.211
C 0.822 -0.984 -1.308
C -0.519 -2.850 0.884
H 1.675 -1.593 -1.616
C 0.853 0.369 -2.011
H -0.076 -1.528 -1.614
H 1.619 -2.802 0.554
H 1.598 4.155 0.508
H -0.741 -3.136 -0.148
C -0.301 1.434 -0.029
H 1.014 3.701 -1.083
H -0.108 0.297 1.764
H -1.907 -0.825 -0.415
H -1.226 1.966 0.249
H -0.491 -3.774 1.464
H -0.279 2.213 -2.042
H 1.794 0.872 -1.783
H -2.419 0.041 1.019
C -0.306 1.242 -1.546
H -1.254 0.781 -1.833
H -1.449 -1.723 2.459
H 1.080 -1.974 2.005
C -1.623 -1.934 1.399
C 0.836 -2.152 0.953
H 1.792 -0.305 0.449
H 0.807 0.236 -3.094